Calculated conformers (gas phase, atoms numbered as in the SMILES, hydrogens last, ±0.4 kJ/mol)

Clc1cc(CSc2cnoc2)c[nH]1:

| conformer | shape | ΔE (kJ/mol) |
| --- | --- | --- |
| 1 | C3-C4-C5-S6 -67°; C4-C5-S6-C7 -54°; C5-S6-C7-C8 77° | 0.0 |
| 2 | C3-C4-C5-S6 67°; C4-C5-S6-C7 56°; C5-S6-C7-C8 92° | 0.7 |
| 3 | C3-C4-C5-S6 -87°; C4-C5-S6-C7 61°; C5-S6-C7-C8 84° | 5.6 |
| 4 | C3-C4-C5-S6 91°; C4-C5-S6-C7 -59°; C5-S6-C7-C8 -87° | 5.6 |

C=C[C@@]12CCSC[C@]1(S(C)(=O)=O)[C@H](NN)c1c(OCC)ncnc12:

| conformer | shape | ΔE (kJ/mol) |
| --- | --- | --- |
| 1 | C1-C2-C3-C4 123°; C7-C8-S9-C10 -48°; C8-C13-N14-N15 155°; C13-N14-N15-H39 40°; C16-C17-O18-C19 -177° | 0.0 |
| 2 | C1-C2-C3-C4 14°; C7-C8-S9-C10 -23°; C8-C13-N14-N15 72°; C13-N14-N15-H39 -174°; C16-C17-O18-C19 -179° | 7.7 |
| 3 | C1-C2-C3-C4 128°; C7-C8-S9-C10 -161°; C8-C13-N14-N15 93°; C13-N14-N15-H39 -86°; C16-C17-O18-C19 -177°; hydrogen bond N15-H···O12 2.15 Å | 12.7 |
| 4 | C1-C2-C3-C4 133°; C7-C8-S9-C10 59°; C8-C13-N14-N15 93°; C13-N14-N15-H39 29°; C16-C17-O18-C19 179° | 14.1 |
| 5 | C1-C2-C3-C4 133°; C7-C8-S9-C10 58°; C8-C13-N14-N15 87°; C13-N14-N15-H39 -167°; C16-C17-O18-C19 174° | 19.8 |

C#CC[Si@@](CF)(CCN)/C(=N/[C@@]1(NC(C)=O)C[C@H]1F)c1ncn[nH]1:

| conformer | shape | ΔE (kJ/mol) |
| --- | --- | --- |
| 1 | C2-C3-Si4-C5 -61°; C3-Si4-C5-F6 176°; C3-Si4-C7-C8 -156°; Si4-C7-C8-N9 -55°; C7-C8-N9-H34 -157°; hydrogen bond N13-H···N21 2.08 Å; hydrogen bond N24-H···N9 1.82 Å | 0.0 |
| 2 | C2-C3-Si4-C5 -64°; C3-Si4-C5-F6 179°; C3-Si4-C7-C8 86°; Si4-C7-C8-N9 -48°; C7-C8-N9-H34 163°; hydrogen bond N13-H···N21 2.11 Å | 8.1 |
| 3 | C2-C3-Si4-C5 -145°; C3-Si4-C5-F6 178°; C3-Si4-C7-C8 -77°; Si4-C7-C8-N9 45°; C7-C8-N9-H34 62°; hydrogen bond N13-H···N21 2.02 Å | 24.8 |
| 4 | C2-C3-Si4-C5 -51°; C3-Si4-C5-F6 -61°; C3-Si4-C7-C8 -58°; Si4-C7-C8-N9 177°; C7-C8-N9-H34 62°; hydrogen bond N13-H···N21 2.23 Å | 29.6 |
| 5 | C2-C3-Si4-C5 42°; C3-Si4-C5-F6 171°; C3-Si4-C7-C8 53°; Si4-C7-C8-N9 64°; C7-C8-N9-H34 54°; hydrogen bond N13-H···N21 2.18 Å | 33.6 |

C#CC[Si@@](CF)(CCN)/C(=N\[C@@]1(NC(C)=O)C[C@@H]1F)c1ncn[nH]1:

| conformer | shape | ΔE (kJ/mol) |
| --- | --- | --- |
| 1 | C2-C3-Si4-C5 61°; C3-Si4-C5-F6 145°; C3-Si4-C7-C8 -93°; Si4-C7-C8-N9 48°; C7-C8-N9-H34 -164° | 0.0 |
| 2 | C2-C3-Si4-C5 173°; C3-Si4-C5-F6 168°; C3-Si4-C7-C8 -104°; Si4-C7-C8-N9 -72°; C7-C8-N9-H34 -161°; hydrogen bond N13-H···N9 2.08 Å | 2.1 |
| 3 | C2-C3-Si4-C5 -59°; C3-Si4-C5-F6 -133°; C3-Si4-C7-C8 -90°; Si4-C7-C8-N9 -174°; C7-C8-N9-H34 -175° | 6.4 |
| 4 | C2-C3-Si4-C5 172°; C3-Si4-C5-F6 -4°; C3-Si4-C7-C8 57°; Si4-C7-C8-N9 179°; C7-C8-N9-H34 -177° | 20.6 |
| 5 | C2-C3-Si4-C5 -78°; C3-Si4-C5-F6 -53°; C3-Si4-C7-C8 54°; Si4-C7-C8-N9 68°; C7-C8-N9-H34 171° | 26.2 |

c1ccc(CS[C@@H]2CC[C@@H]3CCC[C@@H]32)cc1:

| conformer | shape | ΔE (kJ/mol) |
| --- | --- | --- |
| 1 | C3-C4-C5-S6 63°; C4-C5-S6-C7 58°; C5-S6-C7-C8 -176° | 0.0 |
| 2 | C3-C4-C5-S6 -118°; C4-C5-S6-C7 56°; C5-S6-C7-C8 -178° | 0.1 |
| 3 | C3-C4-C5-S6 65°; C4-C5-S6-C7 59°; C5-S6-C7-C8 -176° | 0.1 |
| 4 | C3-C4-C5-S6 119°; C4-C5-S6-C7 -56°; C5-S6-C7-C8 -69° | 1.3 |
| 5 | C3-C4-C5-S6 -63°; C4-C5-S6-C7 -59°; C5-S6-C7-C8 -70° | 5.9 |

c1ccc(CS[C@@H]2CC[C@H]3CCC[C@@H]32)cc1:

| conformer | shape | ΔE (kJ/mol) |
| --- | --- | --- |
| 1 | C3-C4-C5-S6 68°; C4-C5-S6-C7 58°; C5-S6-C7-C8 -165° | 0.0 |
| 2 | C3-C4-C5-S6 112°; C4-C5-S6-C7 -61°; C5-S6-C7-C8 -67° | 3.2 |
| 3 | C3-C4-C5-S6 104°; C4-C5-S6-C7 -65°; C5-S6-C7-C8 -143° | 3.5 |
| 4 | C3-C4-C5-S6 93°; C4-C5-S6-C7 -176°; C5-S6-C7-C8 -164° | 5.1 |
| 5 | C3-C4-C5-S6 -109°; C4-C5-S6-C7 63°; C5-S6-C7-C8 -86° | 7.3 |